Calculated conformers of O=C(/C=C(\O)Br)CCc1ccccc1 (gas phase, atoms numbered as in the SMILES, hydrogens last, ±0.4 kJ/mol)

| conformer | shape | energy above the lowest (kJ/mol) |
| --- | --- | --- |
| 1 | O1-C2-C3-C4 -2°; C3-C4-O5-H16 -1°; O1-C2-C7-C8 75°; C2-C7-C8-C9 61°; C7-C8-C9-C10 80°; hydrogen bond O5-H···O1 1.55 Å | 0.0 |
| 2 | O1-C2-C3-C4 0°; C3-C4-O5-H16 0°; O1-C2-C7-C8 -50°; C2-C7-C8-C9 -65°; C7-C8-C9-C10 95°; hydrogen bond O5-H···O1 1.55 Å | 0.3 |
| 3 | O1-C2-C3-C4 0°; C3-C4-O5-H16 0°; O1-C2-C7-C8 1°; C2-C7-C8-C9 180°; C7-C8-C9-C10 -89°; hydrogen bond O5-H···O1 1.59 Å | 2.0 |
| 4 | O1-C2-C3-C4 2°; C3-C4-O5-H16 0°; O1-C2-C7-C8 -114°; C2-C7-C8-C9 58°; C7-C8-C9-C10 77°; hydrogen bond O5-H···O1 1.57 Å | 4.1 |